# Bonds broken and formed (calculated, gas phase, 298.15 K, bond dissociation enthalpies in kcal/mol, ±0.5 kcal/mol)

COC(=O)CCCCCBr + hydrogen chloride, Cl -> ClCCCCBr + methyl acetate, COC(C)=O; broken C-C in COC(=O)CCCCCBr 86.0, Cl-H in hydrogen chloride, Cl 103.0; formed C-Cl in ClCCCCBr 85.3, C-H in methyl acetate, COC(C)=O 98.5; ΔH 189.0 - 183.8 = 5.2 kcal/mol